Calculated geometry (isolated molecules, Å, at the energy minimum):

19
C7H8N2O2
H 3.022 -0.427 -2.404
H 2.830 0.144 -0.659
C 1.054 -0.429 -1.658
H -2.612 1.035 4.028
C -1.006 0.830 2.804
C -0.665 0.400 1.425
H -2.994 0.436 2.439
H -0.349 -0.232 -3.262
O -1.660 -0.011 0.613
N -1.112 -0.360 -0.615
N -2.323 0.773 3.104
C 0.183 -0.152 -0.510
C 2.372 -0.225 -1.565
C 0.523 0.338 0.786
C 0.394 -0.941 -2.902
H 1.134 -1.110 -3.681
O -0.139 1.201 3.569
H -0.132 -1.873 -2.701
H 1.481 0.604 1.189

Structure: C=C(C)c1cc(C(N)=O)on1

24
C6H13N3O2
C 0.409 -0.083 -2.876
H -2.130 0.786 1.845
N -0.335 0.021 -1.627
H -1.136 0.629 -1.527
O 1.050 -1.395 -0.551
H 1.013 2.561 1.709
O -2.250 1.214 -0.106
H 0.734 -2.068 -2.932
C 0.116 -0.611 1.972
H -0.523 -0.587 2.860
H -0.619 -1.615 -3.727
N 0.403 1.811 2.000
C 1.115 0.532 2.026
N 0.342 -1.361 -3.541
C -1.769 0.601 0.821
H 1.761 0.412 2.900
H 0.645 -1.561 1.972
H 1.456 0.129 -2.669
H -1.411 -1.432 0.737
H 1.754 0.479 1.145
H 0.062 2.051 2.921
C 0.068 -0.662 -0.543
C -0.774 -0.537 0.729
H 0.021 0.688 -3.537

Structure: NCC[C@@H](C=O)C(=O)NCN

27
C11H15N
H 1.411 -3.555 -0.427
H -3.292 1.681 -0.053
C 0.994 -0.794 0.096
N -1.387 1.928 0.864
C 0.861 -0.909 -1.285
H -3.055 3.154 0.907
C 2.153 -2.767 -0.560
C -0.044 -0.093 -1.945
C 2.029 -1.765 0.602
H -2.088 2.577 2.700
H 1.747 -2.239 1.542
H -1.919 0.814 2.598
C -1.477 1.773 2.300
C 0.250 0.122 0.824
H 3.134 -3.235 -0.615
C -0.659 0.968 0.163
H 2.693 -1.489 -2.243
H 0.375 0.174 1.895
C 1.800 -1.958 -1.822
H 2.977 -1.245 0.770
H 1.357 -2.574 -2.604
C -0.802 0.828 -1.230
H -0.181 -0.169 -3.017
C -2.572 2.461 0.224
H -1.507 1.442 -1.766
H -2.307 3.017 -0.674
H -0.492 1.851 2.756

Structure: CN(C)c1ccc2c(c1)CCC2

33
C13H16O3S
H 0.317 -2.575 -0.389
H -1.435 -3.934 0.797
C -1.159 1.172 0.658
C 0.068 -0.811 -2.356
H -2.684 -3.106 -0.188
H -2.215 0.939 0.625
C -0.928 -0.379 2.648
C -0.833 -1.769 2.074
C 1.004 0.886 1.643
S 0.301 -2.864 2.503
H 2.621 1.949 0.727
H -0.321 -0.073 -3.050
H -1.240 2.474 -1.053
H 0.733 -1.506 -2.870
C -0.622 2.026 -0.289
H -1.978 -0.149 2.834
H 1.645 0.436 2.390
H 2.842 3.975 -0.312
H 3.173 2.596 -1.389
C -0.664 -2.742 -0.835
H 2.705 4.167 -2.073
O -2.220 -1.240 -1.844
H 0.653 -0.310 -1.582
O -1.761 -1.915 1.135
C -1.688 -3.037 0.236
O 1.180 3.159 -1.248
C -1.060 -1.554 -1.698
H -0.565 -3.609 -1.495
C -0.354 0.596 1.645
C 0.744 2.316 -0.275
C 2.556 3.484 -1.244
H -0.377 -0.344 3.583
C 1.563 1.742 0.693

Structure: COc1ccc(CC(=S)OCCC(C)=O)cc1

40
C14H20FN3OS
H -1.313 -2.172 -0.455
N 3.806 0.246 1.998
H -2.572 -0.978 -0.218
N 1.314 0.221 1.844
H -0.909 1.548 0.738
H 0.483 -2.341 -2.989
H -1.267 0.681 -1.519
H 0.707 1.309 4.813
C -0.791 -0.599 0.922
C 0.948 -1.946 -2.087
O 2.169 0.036 4.767
H -1.489 0.705 3.571
C 2.644 0.224 1.937
H 0.912 1.149 -0.518
C 0.734 -0.568 0.736
H 2.029 -1.960 -2.220
C -1.429 0.004 -4.338
C 1.156 0.086 -0.577
F -1.635 3.859 -3.569
C 0.547 0.274 3.099
H 3.046 0.246 4.427
C -1.494 -1.101 -0.341
C -1.269 0.767 1.409
H 0.354 -0.749 3.444
H -2.053 -0.264 -5.190
H -0.405 -0.278 -4.578
H 0.709 -2.629 -1.272
H 0.763 0.098 -2.660
H -1.023 -1.321 1.711
H -2.358 0.811 1.391
C -1.566 2.606 -3.823
H -0.570 2.092 2.981
H 2.242 0.019 -0.673
N 1.332 0.976 4.087
H 1.116 -1.593 0.777
S -2.048 -1.015 -2.969
C 0.479 -0.523 -1.806
C -1.512 1.436 -4.077
C -1.035 -0.384 -1.606
C -0.753 1.026 2.833

Structure: C[C@@H]1C[C@@H]2[C@@H](CC[C@H](NO)N2C#N)C[C@@H]1SCC#CF

40
C14H20FN3OS
C 3.737 1.382 -1.633
H 0.302 -2.088 2.473
C 4.926 3.116 -0.009
C -2.549 -2.044 0.524
C -2.832 -0.784 -1.448
S 2.805 0.102 -0.747
H -1.918 -3.236 2.158
N -1.938 -1.193 -0.535
H 1.012 2.134 -1.642
H -1.248 1.110 -1.790
H -3.187 -1.414 1.159
C -1.448 -2.669 1.355
O -2.724 -3.878 -0.925
C 1.620 1.146 0.160
H -1.034 -0.953 2.597
H 2.210 1.957 0.594
H -0.682 2.600 0.856
C 0.530 1.733 -0.747
H 0.537 3.684 0.197
C 4.406 2.334 -0.753
H 3.081 1.906 -2.326
H -0.927 3.333 -0.724
H 0.637 -1.448 0.101
H 0.466 0.965 1.960
N -3.625 -0.474 -2.240
C 1.023 0.305 1.288
H 1.824 -0.144 1.877
H 4.468 0.835 -2.226
H 0.069 -0.055 -1.865
C -0.500 -1.614 1.904
C 0.085 -0.782 0.774
F 5.498 3.948 0.779
C -0.447 0.650 -1.210
C -1.026 -0.138 -0.044
H -1.594 0.535 0.617
N -3.440 -3.045 -0.005
H -0.902 -3.366 0.720
H -2.893 -4.758 -0.583
C -0.177 2.902 -0.061
H -4.144 -2.592 -0.581

Structure: C[C@@H]1C[C@@H]2[C@H](CC[C@H](NO)N2C#N)C[C@H]1SCC#CF